Calculated isomers (gas phase, 298.15 K)

**C8H4FNO11S (±1.3 kJ/mol)**

isomer: enthalpy above the lowest of these (kJ/mol)
- O=C[C@H]1S[C@@](F)([N+](=O)[O-])O[C@@]1(C(=O)OC(=O)O)C(=O)C(=O)O: 0.0
- O=C[C@H]1S[C@](F)([N+](=O)[O-])O[C@@]1(C(=O)OC(=O)O)C(=O)C(=O)O: 1.1
- O=C[C@H]1S[C@](F)([N+](=O)[O-])O[C@]1(C(=O)OC(=O)O)C(=O)C(=O)O: 10.4
- O=C[C@H]1S[C@@](F)([N+](=O)[O-])O[C@]1(C(=O)OC(=O)O)C(=O)C(=O)O: 19.1

**C4H8OSi (±0.7 kJ/mol)**

- O/C=C/C=C/[SiH3]: 0.0
- O/C=C\C=C\[SiH3]: 2.6
- O/C=C/C=C\[SiH3]: 5.9
- O/C=C\C=C/[SiH3]: 9.1

**C8H13NO2S (±0.9 kJ/mol)**

- CS(=O)(=O)[C@@H]1C=C[C@H](CN)C=C1: 0.0
- CS(=O)(=O)[C@@H]1C=C[C@@H](CN)C=C1: 2.2

**C6H6ClN (±1.5 kJ/mol)**

- Nc1cccc(Cl)c1: 0.0
- N#CC/C=C/C=C\Cl: 139.4
- N#CC=C=CCCCl: 202.4
- CC#C[C@H](C#N)CCl: 210.8

**C5H6FNO2 (±1.7 kJ/mol)**

- N#CCC[C@H](F)C(=O)O: 0.0
- N#C[C@H](CCF)C(=O)O: 7.4
- CC(=O)OC[C@H](F)C#N: 47.5
- COC(=O)[C@H](F)CC#N: 51.7
- COC(=O)C[C@H](F)C#N: 54.1
- N#CCOC(=O)CCF: 55.4
- C#CCNC(=O)OCF: 151.6
- C#CCOC(=O)NCF: 154.4
- C#C[C@H](NCF)C(=O)O: 175.0
- C#CCOC(=O)[C@H](N)F: 185.4
- C#CN[C@H](CF)C(=O)O: 185.6
- C#C[C@H](N)C(=O)OCF: 195.9

**C9H5NO (±2 kJ/mol)**

- N#Cc1ccc2ccoc2c1: 0.0
- N#Cc1cc2ccccc2o1: 12.3
- N#Cc1ccc(C=C=O)cc1: 44.4
- C#Cc1ccc2ocnc2c1: 124.0
- C#Cc1cccc2ncoc12: 125.7
- C#Cc1cc(O)cc(C#N)c1: 135.0
- C#Cc1ccc2conc2c1: 276.7